Bond strengths of CP(C)C(C(=O)O)C(=O)O (computed, isolated molecules, 298.15 K, ±0.5 kcal/mol)

| bond | radicals formed | bond dissociation enthalpy (kcal/mol) |
| --- | --- | --- |
| C-P | C[P]C + O=C(O)[CH]C(=O)O | 67.9 |
| C-P | [CH3] + C[P]C(C(=O)O)C(=O)O | 75.6 |
| C-C | CP(C)[CH]C(=O)O + O=[C]O | 80.9 |
| C-H | CP(C)[C](C(=O)O)C(=O)O + [H] | 90.5 |
| C-H | [CH2]P(C)C(C(=O)O)C(=O)O + [H] | 99.4 |
| C-O | CP(C)C([C]=O)C(=O)O + [OH] | 110.3 |
| O-H | CP(C)C(C([O])=O)C(=O)O + [H] | 111.8 |